## Electron affinities of radicals, computed (gas phase, 298.15 K, from a machine-learned potential, ±2 kJ/mol)

| radical | anion | electron affinity (kJ/mol) |
| --- | --- | --- |
| [NH]C(=O)c1ccc(C(=O)O)o1 | [NH-]C(=O)c1ccc(C(=O)O)o1 | 343.5 |
| NC(=O)c1ccc(C([O])=O)o1 | NC(=O)c1ccc(C(=O)[O-])o1 | 392.0 |
| [NH]C(=O)c1ccc(C(N)=O)o1 | [NH-]C(=O)c1ccc(C(N)=O)o1 | 327.4 |
| [NH]C(=O)c1ccc(F)o1 | [NH-]C(=O)c1ccc(F)o1 | 304.0 |